Molecules in contact, calculated (isolated molecules, best geometry found, against the relaxed molecules far apart, ±0.4 kJ/mol):

pair: energy gained on contact (kJ/mol), closest contact
C/C=C/S with c1ccoc1: 13.3, H···O 2.62 Å
CN(C)CC=N with Fc1ccccc1: 14.3, H···H 2.64 Å
CS with CC=O: 16.0, H···O 2.41 Å
C=C=CCF with Br: 16.8, F···H 2.07 Å
CO[C@@H]1CCO1 with CCl: 17.9, O···H 2.33 Å
C/C=C/C=C=O with ClC(Cl)Cl: 18.3, C···H 2.52 Å
C1CNC1 with N#Cc1ccccc1: 22.3, N···H 2.33 Å
N[C@@H](O)CCO with CSC: 27.0, H···S 2.32 Å